Enthalpies of isomers, computed (gas phase, 298.15 K)

**C10H11BrN2O2 (±0.7 kcal/mol)**

isomer,ΔH relative to the lowest isomer listed (kcal/mol)
CN(/C=C/c1ccc([N+](=O)[O-])cc1)CBr,96.8
CC(=O)Nc1cccc(C(=O)NCBr)c1,0.4
CC(=O)N[C@H](Br)NC(=O)c1ccccc1,0.0

**C13H17NO5S (±0.9 kcal/mol)**

isomer,ΔH relative to the lowest isomer listed (kcal/mol)
O=S(=O)(Nc1ccccc1)[C@H]1CO[C@@H]2OCOC[C@@H]2C1,10.5
C=C(CO)CS(=O)(=O)c1ccc(NCC(=O)O)c(C)c1,0.0

**C7H13NO3 (±0.2 kcal/mol)**

isomer,ΔH relative to the lowest isomer listed (kcal/mol)
CC(=O)O/C=C\N(C)CCO,1.1
CC(=O)O/C=C/N(C)CCO,0.0

**C13H11F3O2 (±0.3 kcal/mol)**

isomer,ΔH relative to the lowest isomer listed (kcal/mol)
C=C/C=C(\C(=O)OC(F)(F)F)c1ccc(C)cc1,1.7
C=C/C=C(/C(=O)OC(F)(F)F)c1ccc(C)cc1,0.0